Vibrations, calculated (isolated molecules, harmonic):

C/N=C(\CO)CC(C)(C)C, C8H17NO

Harmonic vibrations (cm^-1): 39, 100, 108, 123, 152, 213, 236, 267, 280, 284, 314, 318, 353, 369, 389, 413, 443, 484, 548, 608, 748, 805, 902, 927, 949, 952, 962, 971, 1030, 1051, 1077, 1089, 1104, 1139, 1195, 1215, 1243, 1278, 1284, 1327, 1364, 1376, 1396, 1405, 1415, 1429, 1435, 1478, 1480, 1487, 1490, 1495, 1498, 1511, 1519, 1521, 1528, 1694, 2999, 3006, 3010, 3024, 3032, 3051, 3066, 3082, 3084, 3096, 3100, 3104, 3106, 3109, 3121, 3131, 3855
Zero-point energy: 152.7 kcal/mol
Entropy at 298.15 K (vibrations below 60 cm^-1 counted as 60): 450.1 J/(mol K)
Rotational constants (GHz): 1.742, 0.942, 0.728

C/N=C(\CO)CC(C)C, C7H15NO

Harmonic vibrations (cm^-1): 47, 65, 79, 99, 166, 221, 242, 251, 259, 280, 314, 354, 384, 411, 431, 598, 632, 825, 851, 897, 933, 961, 973, 981, 1029, 1064, 1112, 1124, 1150, 1171, 1199, 1202, 1244, 1273, 1323, 1372, 1374, 1386, 1409, 1416, 1425, 1442, 1478, 1484, 1492, 1500, 1505, 1510, 1515, 1527, 1715, 2996, 3020, 3028, 3031, 3033, 3037, 3094, 3099, 3102, 3106, 3106, 3110, 3112, 3121, 3837
Zero-point energy: 135.1 kcal/mol
Entropy at 298.15 K (vibrations below 60 cm^-1 counted as 60): 439.7 J/(mol K)
Rotational constants (GHz): 2.501, 0.943, 0.864

C/N=C(\CO)CCCO, C6H13NO2

Harmonic vibrations (cm^-1): 46, 72, 94, 138, 176, 212, 252, 266, 310, 321, 351, 450, 499, 525, 592, 686, 742, 851, 890, 905, 983, 1014, 1049, 1091, 1105, 1107, 1112, 1166, 1200, 1219, 1245, 1266, 1305, 1327, 1377, 1388, 1393, 1433, 1449, 1470, 1482, 1484, 1484, 1495, 1521, 1525, 1704, 3006, 3015, 3016, 3043, 3063, 3064, 3070, 3070, 3097, 3118, 3128, 3722, 3853
Zero-point energy: 121.6 kcal/mol
Entropy at 298.15 K (vibrations below 60 cm^-1 counted as 60): 422.0 J/(mol K)
Rotational constants (GHz): 2.114, 1.164, 0.965

C/N=C(\CO)CCF, C5H10FNO

Harmonic vibrations (cm^-1): 58, 99, 115, 154, 183, 240, 271, 331, 441, 474, 503, 561, 600, 747, 860, 948, 987, 1010, 1073, 1086, 1110, 1112, 1164, 1227, 1237, 1274, 1287, 1375, 1391, 1415, 1430, 1440, 1469, 1480, 1495, 1519, 1521, 1706, 3001, 3010, 3071, 3071, 3076, 3082, 3127, 3136, 3141, 3821
Zero-point energy: 95.7 kcal/mol
Entropy at 298.15 K (vibrations below 60 cm^-1 counted as 60): 393.5 J/(mol K)
Rotational constants (GHz): 2.777, 1.470, 1.138

C/N=C(/CO)CS(C)(=O)=O, C5H11NO3S

Harmonic vibrations (cm^-1): 38, 82, 95, 120, 163, 201, 210, 246, 254, 266, 337, 400, 415, 453, 487, 495, 556, 662, 732, 774, 814, 894, 972, 978, 1022, 1066, 1105, 1130, 1151, 1159, 1186, 1238, 1270, 1282, 1336, 1354, 1384, 1440, 1459, 1463, 1464, 1477, 1486, 1509, 1515, 1740, 2992, 3036, 3037, 3061, 3071, 3114, 3132, 3138, 3166, 3176, 3676
Zero-point energy: 106.5 kcal/mol
Entropy at 298.15 K (vibrations below 60 cm^-1 counted as 60): 443.5 J/(mol K)
Rotational constants (GHz): 1.835, 0.803, 0.652

C/N=C(\CO)CS(C)(=O)=O, C5H11NO3S

Harmonic vibrations (cm^-1): 48, 85, 110, 118, 169, 178, 217, 239, 269, 308, 342, 366, 456, 480, 485, 532, 606, 638, 706, 786, 805, 895, 973, 984, 989, 1054, 1092, 1110, 1133, 1166, 1198, 1236, 1254, 1311, 1355, 1363, 1384, 1434, 1435, 1449, 1456, 1463, 1478, 1494, 1519, 1702, 3009, 3016, 3066, 3072, 3080, 3084, 3141, 3158, 3174, 3183, 3733
Zero-point energy: 106.6 kcal/mol
Entropy at 298.15 K (vibrations below 60 cm^-1 counted as 60): 440.2 J/(mol K)
Rotational constants (GHz): 1.762, 0.874, 0.691